**Calculated electron affinities of radicals (gas phase, 298.15 K, ±0.4 kcal/mol)**

radical,anion,electron affinity (kcal/mol)
ClCC1C[N]1,ClCC1C[N-]1,31.9
N#C[CH]N=[N+]=[N-],N#C[CH-]N=[N+]=[N-],40.4